**Reaction enthalpies from bond strengths, computed (isolated molecules, 298.15 K, bond dissociation enthalpies in kcal/mol, machine-learned potential, ±0.5 kcal/mol)**

NCN1CCC(S)C1 + hydrogen ([H][H]) -> SC1CCNC1 + methylamine (CN): ΔH -6.4 kcal/mol
  broken: N-C in NCN1CCC(S)C1 74.1, H-H in hydrogen ([H][H]) 104.1
  formed: N-H in SC1CCNC1 91.9, C-H in methylamine (CN) 92.7

NCN1CCC([N+](=O)[O-])C1 + hydrogen fluoride (F) -> NCN1CCC(F)C1 + O=[NH+][O-]: ΔH 13.7 kcal/mol
  broken: C-N in NCN1CCC([N+](=O)[O-])C1 60.3, F-H in hydrogen fluoride (F) 136.3
  formed: C-F in NCN1CCC(F)C1 112.5, N-H in O=[NH+][O-] 70.4

NN1CCC(Cc2ccccc2)C1 + hydrogen chloride (Cl) -> NCl + c1ccc(CC2CCNC2)cc1: ΔH 10.8 kcal/mol
  broken: N-N in NN1CCC(Cc2ccccc2)C1 60.7, Cl-H in hydrogen chloride (Cl) 103.0
  formed: N-Cl in NCl 61.3, N-H in c1ccc(CC2CCNC2)cc1 91.6